Bond dissociation enthalpies (computed, isolated molecules, 298.15 K, from a machine-learned potential, ±1.7 kJ/mol)

CN=CC(F)F

bond,radicals formed,bond dissociation enthalpy (kJ/mol)
C-F,CN=C[CH]F + fluorine atom ([F]),449
C-H,CN=[C]C(F)F + hydrogen atom ([H]),417
C-H,CN=C[C](F)F + hydrogen atom ([H]),392
C-C,[CH]=NC + F[CH]F,384
C-H,[CH2]N=CC(F)F + hydrogen atom ([H]),372
C-N,methyl radical ([CH3]) + [N]=CC(F)F,323

CN=CC1CO1

bond,radicals formed,bond dissociation enthalpy (kJ/mol)
C-H,CN=CC1[CH]O1 + hydrogen atom ([H]),433
C-H,CN=[C]C1CO1 + hydrogen atom ([H]),413
C-H,CN=C[C]1CO1 + hydrogen atom ([H]),404
C-C,[CH]=NC + [CH]1CO1,402
C-H,[CH2]N=CC1CO1 + hydrogen atom ([H]),369
C-N,methyl radical ([CH3]) + [N]=CC1CO1,318

CN=CC=O

bond,radicals formed,bond dissociation enthalpy (kJ/mol)
C-H,CN=[C]C=O + hydrogen atom ([H]),405
C-H,CN=C[C]=O + hydrogen atom ([H]),389
C-H,[CH2]N=CC=O + hydrogen atom ([H]),355
C-C,[CH]=NC + formyl radical ([CH]=O),346
C-N,methyl radical ([CH3]) + [N]=CC=O,321

CN=CCF

bond,radicals formed,bond dissociation enthalpy (kJ/mol)
C-F,[CH2]C=NC + fluorine atom ([F]),415
C-H,CN=[C]CF + hydrogen atom ([H]),409
C-C,[CH]=NC + [CH2]F,375
C-H,[CH2]N=CCF + hydrogen atom ([H]),371
C-H,CN=C[CH]F + hydrogen atom ([H]),365
C-N,methyl radical ([CH3]) + [N]=CCF,317